## Electron affinities of radicals, computed (gas phase, 298.15 K, from a machine-learned potential, ±0.5 kcal/mol)

radical	anion	electron affinity (kcal/mol)
[CH2]C(=O)NN1CCC(C2CC2)C1	[CH2-]C(=O)NN1CCC(C2CC2)C1	40.0
CC(=O)[N]N1CCC(C2CC2)C1	CC(=O)[N-]N1CCC(C2CC2)C1	39.2